## Conformers (calculated, isolated molecules, atoms numbered as in the SMILES, hydrogens last, ±0.004 eV)

### O=C(CO)[C@H](O)Br

conformer	shape	energy above the lowest (eV)
1	O1-C2-C3-O4 -172°; C2-C3-O4-H10 -75°; O1-C2-C5-O6 12°; C2-C5-O6-H12 -20°; hydrogen bond O6-H···O1 2.05 Å	0.000
2	O1-C2-C3-O4 6°; C2-C3-O4-H10 -6°; O1-C2-C5-O6 18°; C2-C5-O6-H12 -26°; hydrogen bond O4-H···O1 2.09 Å; hydrogen bond O6-H···O1 2.11 Å	0.014
3	O1-C2-C3-O4 -178°; C2-C3-O4-H10 74°; O1-C2-C5-O6 -132°; C2-C5-O6-H12 -47°; hydrogen bond O6-H···O4 1.92 Å	0.079
4	O1-C2-C3-O4 -109°; C2-C3-O4-H10 73°; O1-C2-C5-O6 15°; C2-C5-O6-H12 -24°; hydrogen bond O6-H···O1 2.08 Å	0.129

### ON[C@H]1CCCC[C@H]2OCC[C@H]2C1

conformer	shape	energy above the lowest (eV)
1	H14-O1-N2-C3 -126°; O1-N2-C3-C4 71°	0.000
2	H14-O1-N2-C3 -124°; O1-N2-C3-C4 -58°	0.036
3	H14-O1-N2-C3 129°; O1-N2-C3-C4 164°	0.091
4	H14-O1-N2-C3 126°; O1-N2-C3-C4 55°	0.118
5	H14-O1-N2-C3 -123°; O1-N2-C3-C4 180°	0.139

### ON[C@H]1CCCC[C@H]2OCC[C@@H]2C1

conformer	shape	energy above the lowest (eV)
1	H14-O1-N2-C3 -124°; O1-N2-C3-C4 70°	0.000
2	H14-O1-N2-C3 -124°; O1-N2-C3-C4 64°	0.035
3	H14-O1-N2-C3 -125°; O1-N2-C3-C4 73°	0.040
4	H14-O1-N2-C3 -128°; O1-N2-C3-C4 73°	0.044
5	H14-O1-N2-C3 -124°; O1-N2-C3-C4 -180°	0.051

### ON[C@H]1CCCC[C@@H]2OCC[C@@H]2C1

conformer	shape	energy above the lowest (eV)
1	H14-O1-N2-C3 123°; O1-N2-C3-C4 55°	0.000
2	H14-O1-N2-C3 -124°; O1-N2-C3-C4 71°	0.004
3	H14-O1-N2-C3 -124°; O1-N2-C3-C4 -179°	0.026
4	H14-O1-N2-C3 -128°; O1-N2-C3-C4 -55°	0.080

### NC[C@H](CC=O)c1ccc(Cl)cc1

conformer	shape	energy above the lowest (eV)
1	H14-N1-C2-C3 -167°; N1-C2-C3-C4 63°; C2-C3-C4-C5 74°; C3-C4-C5-O6 2°; C2-C3-C7-C8 87°	0.000
2	H14-N1-C2-C3 59°; N1-C2-C3-C4 -179°; C2-C3-C4-C5 164°; C3-C4-C5-O6 -11°; C2-C3-C7-C8 -125°	0.032
3	H14-N1-C2-C3 -63°; N1-C2-C3-C4 -176°; C2-C3-C4-C5 165°; C3-C4-C5-O6 -10°; C2-C3-C7-C8 -122°	0.038
4	H14-N1-C2-C3 -67°; N1-C2-C3-C4 -174°; C2-C3-C4-C5 66°; C3-C4-C5-O6 -123°; C2-C3-C7-C8 -110°	0.059
5	H14-N1-C2-C3 162°; N1-C2-C3-C4 48°; C2-C3-C4-C5 57°; C3-C4-C5-O6 -100°; C2-C3-C7-C8 -122°	0.067

### N#CCNC(=O)Nc1cccs1

conformer	shape	energy above the lowest (eV)
1	C2-C3-N4-C5 96°; C3-N4-C5-O6 13°; N4-C5-N7-C8 -3°; C5-N7-C8-C9 82°	0.000
2	C2-C3-N4-C5 -81°; C3-N4-C5-O6 -12°; N4-C5-N7-C8 177°; C5-N7-C8-C9 -179°	0.071
3	C2-C3-N4-C5 -178°; C3-N4-C5-O6 9°; N4-C5-N7-C8 -179°; C5-N7-C8-C9 -180°	0.087
4	C2-C3-N4-C5 -86°; C3-N4-C5-O6 -13°; N4-C5-N7-C8 176°; C5-N7-C8-C9 5°	0.110
5	C2-C3-N4-C5 173°; C3-N4-C5-O6 -9°; N4-C5-N7-C8 179°; C5-N7-C8-C9 -3°	0.125